Bond dissociation enthalpy by substituent, computed (isolated molecules, 298.15 K, ±2 kJ/mol):

substituent,molecule,product,bond dissociation enthalpy (kJ/mol)
carbamoyl,NC(=O)CNS(=O)(=O)c1ccccc1,NC(=O)CNS(=O)(=O)c1c[c]ccc1 + [H],473
benzyl,O=S(=O)(NCCc1ccccc1)c1ccccc1,O=S(=O)(NCCc1ccccc1)c1c[c]ccc1 + [H],473
phenyl,O=S(=O)(NCc1ccccc1)c1ccccc1,O=S(=O)(NCc1ccccc1)c1c[c]ccc1 + [H],473
dimethylamino,CN(C)CNS(=O)(=O)c1ccccc1,CN(C)CNS(=O)(=O)c1c[c]ccc1 + [H],473
cyclopropyl,O=S(=O)(NCC1CC1)c1ccccc1,O=S(=O)(NCC1CC1)c1c[c]ccc1 + [H],473
vinyl,C=CCNS(=O)(=O)c1ccccc1,C=CCNS(=O)(=O)c1c[c]ccc1 + [H],473
acetoxy,CC(=O)OCNS(=O)(=O)c1ccccc1,CC(=O)OCNS(=O)(=O)c1c[c]ccc1 + [H],474
hydroxy,O=S(=O)(NCO)c1ccccc1,O=S(=O)(NCO)c1c[c]ccc1 + [H],474

substituent,molecule,product,bond dissociation enthalpy (kJ/mol)
4-nitrophenyl,O=[N+]([O-])c1ccc(CSCc2cccs2)cc1,O=[N+]([O-])c1ccc([CH]SCc2cccs2)cc1 + [H],354
4-pyridyl,c1csc(CSCc2ccncc2)c1,[CH](SCc1cccs1)c1ccncc1 + [H],356
4-methylphenyl,Cc1ccc(CSCc2cccs2)cc1,Cc1ccc([CH]SCc2cccs2)cc1 + [H],365
trimethylsilyl,C[Si](C)(C)CSCc1cccs1,C[Si](C)(C)[CH]SCc1cccs1 + [H],376
2-oxopropyl,CC(=O)CCSCc1cccs1,CC(=O)C[CH]SCc1cccs1 + [H],393
phenoxy,c1ccc(OCSCc2cccs2)cc1,[CH](Oc1ccccc1)SCc1cccs1 + [H],394
carboxymethyl,O=C(O)CCSCc1cccs1,O=C(O)C[CH]SCc1cccs1 + [H],395
H,CSCc1cccs1,[CH2]SCc1cccs1 + [H],395